Enthalpies of isomers, calculated (gas phase, 298.15 K):

C14H25NS (±0.011 eV):

isomer,relative enthalpy (eV)
C1CCC[C@@H]2S[C@@H]3NCCC[C@@H]3C[C@H]2CC1,0.294
C1CCC[C@@H]2S[C@H]3NCCC[C@@H]3C[C@@H]2CC1,0.041
C1CCC[C@@H]2S[C@@H]3NCCC[C@@H]3C[C@@H]2CC1,0.006
C1CCC[C@@H]2S[C@@H]3NCCC[C@H]3C[C@@H]2CC1,0.000

C12H13OPS (±0.03 eV):

isomer,relative enthalpy (eV)
COc1ccc([P@@H]Cc2cccs2)cc1,2.274
CP(C)(=O)c1cccc(-c2cccs2)c1,0.000

C6H8BClF2O2S (±0.01 eV):

isomer,relative enthalpy (eV)
OB(O)[C@@]1(F)C[C@@]2(F)[C@H](C[C@@H]2Cl)S1,0.039
OB(O)[C@@]1(F)C[C@@]2(F)[C@@H](Cl)C[C@H]2S1,0.000
OB(O)[C@@]1(F)C[C@@]2(F)[C@H](Cl)C[C@@H]2S1,0.922
OB(O)[C@@]1(F)C[C@]2(F)[C@@H](Cl)C[C@H]2S1,0.901

C19H25NO3 (±0.04 eV):

isomer,relative enthalpy (eV)
CC[C@@H]1CCC[C@H](/C=N/c2ccc3c(c2)C[C@@H](C(=O)O)CO3)C1,0.862
COc1c(CO[C@@H]2CC[C@@H]3N[C@@H]32)cccc1C(=O)C1CCCC1,3.278
COCO[C@@H]1CC[C@@H]2[C@H]1C[C@H](Oc1ccccc1C)[C@@]2(C)C#N,2.099
C#Cc1cccc(O[C@@]2(C(C)=O)[C@H](NC)CCC[C@H]2OCC)c1,3.811
COC(=O)[C@@]12CCCC[C@H]1[C@H](C(=O)Nc1ccccc1)CCC2,0.000
O=C(Oc1ccncc1)[C@@]12CCCCC[C@]13CCC[C@@H]3OCC2,1.470
COc1ccc(COc2cc(NO)ccc2C)cc1C(C)(C)C,3.386
CCC[C@@H](C)Oc1cc(CC)c2c(C(=O)OCN)cccc2c1,0.930

C10H20BrNO (±0.01 eV):

isomer,relative enthalpy (eV)
CCO[C@@H]1C[C@H](CN)[C@@]1(C)CCBr,0.000
CCO[C@@H]1C[C@@H](CN)[C@]1(C)CCBr,0.078
CCO[C@@H]1C[C@@H](CN)[C@@]1(C)CCBr,0.066
CCO[C@@H]1C[C@H](CN)[C@]1(C)CCBr,0.015

C11H12F3NO (±0.011 eV):

isomer,relative enthalpy (eV)
COC[C@@H]1N[C@H]1c1ccc(C(F)(F)F)cc1,0.000
COC[C@@H]1N[C@@H]1c1ccc(C(F)(F)F)cc1,0.044

C14H21N5O2 (±0.013 eV):

isomer,relative enthalpy (eV)
CC(=O)Nc1ccccc1NC[C@H]1CN[C@H](C(N)=O)NC1,0.000
CC(=O)Nc1ccccc1NC[C@H]1CN[C@@H](C(N)=O)NC1,0.112

C13H12O (±0.01 eV):

isomer,relative enthalpy (eV)
C#CCC(=O)/C=C/Cc1ccccc1,0.000
C#CCC(=O)/C=C\Cc1ccccc1,0.085